Effects of one substituent, calculated (gas phase, 298.15 K, ±0.4 to 0.8 kcal/mol)

Bond dissociation enthalpy

substituent,molecule,product,bond dissociation enthalpy (kcal/mol)
methyl,CCNCC,[CH2]C + CC[NH],82.1
hydroxymethyl,CCNCCO,[CH2]C + [NH]CCO,82.6
ethynyl,C#CCNCC,C#CC[NH] + [CH2]C,83.9
benzyl,CCNCCc1ccccc1,[CH2]C + [NH]CCc1ccccc1,82.3
carboxy,CCNCC(=O)O,[CH2]C + [NH]CC(=O)O,83.0
cyano,CCNCC#N,[CH2]C + N#CC[NH],85.6
methylthio,CCNCSC,[CH2]C + CSC[NH],83.1
carbamoyl,CCNCC(N)=O,[CH2]C + [NH]CC(N)=O,82.4

substituent,molecule,product,bond dissociation enthalpy (kcal/mol)
amino,CN(C)c1cccc(N)n1,CN(C)c1c[c]cc(N)n1 + [H],111.8
methoxy,COc1cccc(N(C)C)n1,COc1c[c]cc(N(C)C)n1 + [H],112.0
hydroxymethyl,CN(C)c1cccc(CO)n1,CN(C)c1c[c]cc(CO)n1 + [H],111.9
methylthio,CSc1cccc(N(C)C)n1,CSc1c[c]cc(N(C)C)n1 + [H],111.8
hydroxy,CN(C)c1cccc(O)n1,CN(C)c1c[c]cc(O)n1 + [H],112.2
tert-butyl,CN(C)c1cccc(C(C)(C)C)n1,CN(C)c1c[c]cc(C(C)(C)C)n1 + [H],110.6
mercapto,CN(C)c1cccc(S)n1,CN(C)c1c[c]cc(S)n1 + [H],111.9
formyl,CN(C)c1cccc(C=O)n1,CN(C)c1c[c]cc(C=O)n1 + [H],112.0

Hydrolysis of the C(=O)-O bond with O

substituent,molecule,product,reaction enthalpy (kcal/mol)
benzyl,O=C(C[SiH3])OC(=O)CCc1ccccc1,O=C(O)CCc1ccccc1 + O=C(O)C[SiH3],-7.6
H,CC(=O)OC(=O)C[SiH3],CC(=O)O + O=C(O)C[SiH3],-9.4
fluoromethyl,O=C(C[SiH3])OC(=O)CCF,O=C(O)CCF + O=C(O)C[SiH3],-9.5
oxiranyl,O=C(C[SiH3])OC(=O)CC1CO1,O=C(O)CC1CO1 + O=C(O)C[SiH3],-9.6
formyl,O=CCC(=O)OC(=O)C[SiH3],O=C(O)C[SiH3] + O=CCC(=O)O,-9.5
isopropyl,CC(C)CC(=O)OC(=O)C[SiH3],CC(C)CC(=O)O + O=C(O)C[SiH3],-9.1